Geometry, calculated (gas phase, Å, at the energy minimum):

30
C8H16N2O2S2
H -0.63 -3.14 1.24
H 1.24 -1.42 -0.83
N -1.51 -3.01 0.76
N 0.60 1.80 0.03
H 1.85 0.96 2.36
H 1.21 2.59 0.14
O -0.34 -3.20 -1.38
H 3.09 -0.32 2.33
C 1.39 0.67 -0.43
H 1.63 0.77 -1.51
H -2.28 2.20 0.37
H -0.81 -0.46 -1.72
S -1.36 -2.43 -0.75
H -2.21 -2.53 1.32
S 0.97 -1.12 1.53
H -2.53 1.57 -1.26
C -1.84 1.56 -0.41
H -0.28 1.83 -1.88
H 3.33 -0.16 -0.06
H 3.20 1.53 0.41
C 0.70 -0.68 -0.23
O -2.68 -2.37 -1.29
C -1.72 0.14 0.15
C -0.77 -0.74 -0.66
H -1.36 0.18 1.18
H -2.72 -0.31 0.16
C 2.26 0.13 1.79
C 2.67 0.58 0.39
C -0.51 2.15 -0.86
H -0.59 3.24 -0.89
SMILES: NS(=O)(=O)[C@H]1CCCN[C@H]2CCS[C@@H]12

30
C8H16N2O2S2
H 2.98 -0.03 1.07
O -1.85 1.10 0.92
H 0.37 1.29 0.28
N -2.73 -0.97 1.90
C -0.62 0.58 -2.13
C 1.50 0.42 2.57
N 1.68 0.45 -1.17
H 2.58 0.90 -1.18
H -3.18 -1.86 1.73
C 1.11 0.50 0.17
O -3.39 -0.37 -0.37
C 2.18 0.69 1.24
H -1.16 1.25 -1.45
C 0.45 -0.86 0.48
C -0.85 -0.87 -1.71
H 0.87 2.11 -2.24
H -1.18 -2.16 -0.03
H -0.06 -1.51 -2.11
S -2.29 -0.20 0.53
H -1.97 -1.01 2.57
H 2.59 1.69 1.20
H -1.07 0.74 -3.11
H 2.20 0.23 3.37
H 1.26 0.67 -3.18
H 0.84 1.25 2.85
H -1.80 -1.22 -2.12
C -0.90 -1.11 -0.19
C 0.84 1.01 -2.23
H 1.12 -1.62 0.06
S 0.50 -1.08 2.30
SMILES: NS(=O)(=O)[C@H]1CCCN[C@@H]2CCS[C@H]21